**Enthalpies of homolysis, calculated (gas phase, 298.15 K, some bonds left out, machine-learned potential, ±2 kJ/mol)**

**CC(=O)c1cccnc1C(=O)O**

{"bond": "C-C", "radicals_formed": "[CH3] + O=[C]c1cccnc1C(=O)O", "enthalpy_of_homolysis_kj_per_mol": 352.7}
{"bond": "C-C", "radicals_formed": "C[C]=O + O=C(O)c1[c]cccn1", "enthalpy_of_homolysis_kj_per_mol": 399.6}
{"bond": "C-H", "radicals_formed": "[CH2]C(=O)c1cccnc1C(=O)O + [H]", "enthalpy_of_homolysis_kj_per_mol": 400.8}
{"bond": "C-C", "radicals_formed": "CC(=O)c1[c]nccc1 + O=[C]O", "enthalpy_of_homolysis_kj_per_mol": 403.9}
{"bond": "C-H", "radicals_formed": "CC(=O)c1cc[c]nc1C(=O)O + [H]", "enthalpy_of_homolysis_kj_per_mol": 457.7}
{"bond": "C-O", "radicals_formed": "CC(=O)c1cccnc1[C]=O + [OH]", "enthalpy_of_homolysis_kj_per_mol": 466.2}
{"bond": "C-H", "radicals_formed": "CC(=O)c1[c]ccnc1C(=O)O + [H]", "enthalpy_of_homolysis_kj_per_mol": 474.0}
{"bond": "O-H", "radicals_formed": "CC(=O)c1cccnc1C([O])=O + [H]", "enthalpy_of_homolysis_kj_per_mol": 476.0}
{"bond": "C-H", "radicals_formed": "CC(=O)c1c[c]cnc1C(=O)O + [H]", "enthalpy_of_homolysis_kj_per_mol": 477.9}

**CC(=O)c1cccnc1C(C)(C)C**

{"bond": "C-C", "radicals_formed": "C[C](C)c1ncccc1C(C)=O + [CH3]", "enthalpy_of_homolysis_kj_per_mol": 311.0}
{"bond": "C-C", "radicals_formed": "[CH3] + CC(C)(C)c1ncccc1[C]=O", "enthalpy_of_homolysis_kj_per_mol": 337.9}
{"bond": "C-C", "radicals_formed": "CC(=O)c1[c]nccc1 + C[C](C)C", "enthalpy_of_homolysis_kj_per_mol": 365.7}
{"bond": "C-C", "radicals_formed": "C[C]=O + CC(C)(C)c1[c]cccn1", "enthalpy_of_homolysis_kj_per_mol": 372.4}
{"bond": "C-H", "radicals_formed": "[CH2]C(=O)c1cccnc1C(C)(C)C + [H]", "enthalpy_of_homolysis_kj_per_mol": 400.9}
{"bond": "C-H", "radicals_formed": "[CH2]C(C)(C)c1ncccc1C(C)=O + [H]", "enthalpy_of_homolysis_kj_per_mol": 418.0}
{"bond": "C-H", "radicals_formed": "CC(=O)c1cc[c]nc1C(C)(C)C + [H]", "enthalpy_of_homolysis_kj_per_mol": 445.7}
{"bond": "C-H", "radicals_formed": "CC(=O)c1[c]ccnc1C(C)(C)C + [H]", "enthalpy_of_homolysis_kj_per_mol": 464.5}
{"bond": "C-H", "radicals_formed": "CC(=O)c1c[c]cnc1C(C)(C)C + [H]", "enthalpy_of_homolysis_kj_per_mol": 475.1}

**CC(=O)c1cccnc1C(F)(F)F**

{"bond": "C-C", "radicals_formed": "[CH3] + O=[C]c1cccnc1C(F)(F)F", "enthalpy_of_homolysis_kj_per_mol": 351.3}
{"bond": "C-C", "radicals_formed": "C[C]=O + FC(F)(F)c1[c]cccn1", "enthalpy_of_homolysis_kj_per_mol": 387.6}
{"bond": "C-H", "radicals_formed": "[CH2]C(=O)c1cccnc1C(F)(F)F + [H]", "enthalpy_of_homolysis_kj_per_mol": 397.8}
{"bond": "C-C", "radicals_formed": "CC(=O)c1[c]nccc1 + F[C](F)F", "enthalpy_of_homolysis_kj_per_mol": 404.5}
{"bond": "C-H", "radicals_formed": "CC(=O)c1cc[c]nc1C(F)(F)F + [H]", "enthalpy_of_homolysis_kj_per_mol": 453.8}
{"bond": "C-H", "radicals_formed": "CC(=O)c1[c]ccnc1C(F)(F)F + [H]", "enthalpy_of_homolysis_kj_per_mol": 472.1}
{"bond": "C-H", "radicals_formed": "CC(=O)c1c[c]cnc1C(F)(F)F + [H]", "enthalpy_of_homolysis_kj_per_mol": 476.8}
{"bond": "C-F", "radicals_formed": "CC(=O)c1cccnc1[C](F)F + [F]", "enthalpy_of_homolysis_kj_per_mol": 493.8}

**CC(=O)c1cccnc1C(N)=O**

{"bond": "C-C", "radicals_formed": "[CH3] + NC(=O)c1ncccc1[C]=O", "enthalpy_of_homolysis_kj_per_mol": 349.1}
{"bond": "C-C", "radicals_formed": "CC(=O)c1[c]nccc1 + N[C]=O", "enthalpy_of_homolysis_kj_per_mol": 394.7}
{"bond": "C-C", "radicals_formed": "C[C]=O + NC(=O)c1[c]cccn1", "enthalpy_of_homolysis_kj_per_mol": 400.4}
{"bond": "C-H", "radicals_formed": "[CH2]C(=O)c1cccnc1C(N)=O + [H]", "enthalpy_of_homolysis_kj_per_mol": 402.0}
{"bond": "C-N", "radicals_formed": "CC(=O)c1cccnc1[C]=O + [NH2]", "enthalpy_of_homolysis_kj_per_mol": 435.1}
{"bond": "C-H", "radicals_formed": "CC(=O)c1cc[c]nc1C(N)=O + [H]", "enthalpy_of_homolysis_kj_per_mol": 453.5}
{"bond": "C-H", "radicals_formed": "CC(=O)c1[c]ccnc1C(N)=O + [H]", "enthalpy_of_homolysis_kj_per_mol": 472.4}
{"bond": "C-H", "radicals_formed": "CC(=O)c1c[c]cnc1C(N)=O + [H]", "enthalpy_of_homolysis_kj_per_mol": 476.4}
{"bond": "N-H", "radicals_formed": "CC(=O)c1cccnc1C([NH])=O + [H]", "enthalpy_of_homolysis_kj_per_mol": 487.5}

**CC(=O)c1cccnc1C1CC1**

{"bond": "C-C", "radicals_formed": "[CH3] + O=[C]c1cccnc1C1CC1", "enthalpy_of_homolysis_kj_per_mol": 342.2}
{"bond": "C-C", "radicals_formed": "C[C]=O + [c]1cccnc1C1CC1", "enthalpy_of_homolysis_kj_per_mol": 393.3}
{"bond": "C-H", "radicals_formed": "[CH2]C(=O)c1cccnc1C1CC1 + [H]", "enthalpy_of_homolysis_kj_per_mol": 400.2}
{"bond": "C-H", "radicals_formed": "CC(=O)c1cccnc1[C]1CC1 + [H]", "enthalpy_of_homolysis_kj_per_mol": 421.5}
{"bond": "C-C", "radicals_formed": "CC(=O)c1[c]nccc1 + [CH]1CC1", "enthalpy_of_homolysis_kj_per_mol": 443.8}
{"bond": "C-H", "radicals_formed": "CC(=O)c1cc[c]nc1C1CC1 + [H]", "enthalpy_of_homolysis_kj_per_mol": 445.8}
{"bond": "C-H", "radicals_formed": "CC(=O)c1cccnc1C1[CH]C1 + [H]", "enthalpy_of_homolysis_kj_per_mol": 457.6}
{"bond": "C-H", "radicals_formed": "CC(=O)c1[c]ccnc1C1CC1 + [H]", "enthalpy_of_homolysis_kj_per_mol": 461.5}
{"bond": "C-H", "radicals_formed": "CC(=O)c1c[c]cnc1C1CC1 + [H]", "enthalpy_of_homolysis_kj_per_mol": 476.3}

**CC(=O)c1cccnc1C=O**

{"bond": "C-C", "radicals_formed": "CC(=O)c1[c]nccc1 + [CH]=O", "enthalpy_of_homolysis_kj_per_mol": 367.7}
{"bond": "C-H", "radicals_formed": "CC(=O)c1cccnc1[C]=O + [H]", "enthalpy_of_homolysis_kj_per_mol": 384.7}
{"bond": "C-C", "radicals_formed": "C[C]=O + O=Cc1[c]cccn1", "enthalpy_of_homolysis_kj_per_mol": 396.7}
{"bond": "C-H", "radicals_formed": "[CH2]C(=O)c1cccnc1C=O + [H]", "enthalpy_of_homolysis_kj_per_mol": 400.7}
{"bond": "C-H", "radicals_formed": "CC(=O)c1cc[c]nc1C=O + [H]", "enthalpy_of_homolysis_kj_per_mol": 453.1}
{"bond": "C-H", "radicals_formed": "CC(=O)c1[c]ccnc1C=O + [H]", "enthalpy_of_homolysis_kj_per_mol": 472.4}
{"bond": "C-H", "radicals_formed": "CC(=O)c1c[c]cnc1C=O + [H]", "enthalpy_of_homolysis_kj_per_mol": 475.6}